A distorted molecule, calculated forces (kJ/mol/Å, ±0.9) and positions (Å). Atoms in the order of the SMILES, hydrogens last

O=C(O)/C=C\C(=O)OCCO

Energy above the relaxed shape: 43.9 kJ/mol

atom  Fx (kJ/mol/Å)  Fy (kJ/mol/Å)  Fz (kJ/mol/Å)  x (Å)   y (Å)   z (Å)
O1    -30.1          99.1           -208.4         1.542   -0.737  0.036
C2    99.1           -170.8         196.7          1.529   -1.120  1.150
O3    -34.1          24.5           2.4            2.359   -2.131  1.556
C4    135.4          -88.6          -72.2          0.706   -0.622  2.271
C5    -275.6         189.2          221.7          -0.199  0.284   2.061
C6    -25.6          -234.8         -34.2          -0.613  0.942   0.810
O7    22.4           205.5          -48.0          -0.376  2.073   0.585
O8    36.7           106.4          -6.9           -1.297  0.091   0.007
C9    -106.1         -345.4         -70.5          -1.656  0.691   -1.272
C10   252.7          49.4           154.5          -0.527  0.673   -2.251
O11   -33.0          -19.1          42.0           0.049   -0.593  -2.514
H12   -22.3          24.3           18.3           2.859   -2.436  0.782
H13   20.6           -35.8          60.9           0.915   -0.970  3.248
H14   96.7           -63.9          -150.6         -0.781  0.686   2.974
H15   -45.3          124.2          24.4           -2.080  1.642   -1.147
H16   61.1           109.1          48.6           -2.420  -0.060  -1.655
H17   -59.4          56.1           -102.1         -0.817  1.066   -3.183
H18   -77.1          -31.4          -52.1          0.293   1.328   -1.831
H19   -15.9          2.0            -24.4          0.572   -0.821  -1.733